Heats of reaction, computed (gas phase, 298.15 K, ±2 kJ/mol)

{"reaction": "CCC(O)CF -> CCC(=O)CF + [H][H] (hydrogen)", "type": "loss of hydrogen from the alcohol", "reaction_enthalpy_kj_per_mol": 70, "gibbs_energy_of_reaction_kj_per_mol": 31, "log10_k": -5.5}
{"reaction": "CCC(O)CN + ClCl (chlorine) -> NCC(O)CCCl + Cl (hydrogen chloride)", "type": "chlorination of a saturated carbon", "reaction_enthalpy_kj_per_mol": -121, "gibbs_energy_of_reaction_kj_per_mol": -120, "log10_k": 21.0}